Calculated conformers (gas phase, atoms numbered as in the SMILES, hydrogens last, ±0.004 eV):

COc1cccc(NCO)c1:

{"conformer": "1", "shape": "C1-O2-C3-C4 1°; C6-C7-N8-C9 23°; C7-N8-C9-O10 66°; N8-C9-O10-H21 -62°", "delta_e_ev": 0.000}
{"conformer": "2", "shape": "C1-O2-C3-C4 -179°; C6-C7-N8-C9 22°; C7-N8-C9-O10 65°; N8-C9-O10-H21 -62°", "delta_e_ev": 0.002}
{"conformer": "3", "shape": "C1-O2-C3-C4 -179°; C6-C7-N8-C9 157°; C7-N8-C9-O10 82°; N8-C9-O10-H21 47°", "delta_e_ev": 0.008}
{"conformer": "4", "shape": "C1-O2-C3-C4 1°; C6-C7-N8-C9 25°; C7-N8-C9-O10 -83°; N8-C9-O10-H21 -46°", "delta_e_ev": 0.022}
{"conformer": "5", "shape": "C1-O2-C3-C4 -179°; C6-C7-N8-C9 -24°; C7-N8-C9-O10 83°; N8-C9-O10-H21 47°", "delta_e_ev": 0.035}

CC(C)(C)/C(O)=C\C(=O)CCCO:

{"conformer": "1", "shape": "C1-C2-C5-O6 118°; C2-C5-O6-H23 -180°; C5-C7-C8-O9 4°; C7-C8-C10-C11 -177°; C8-C10-C11-C12 -84°; hydrogen bond O13-H···O9 1.99 Å", "delta_e_ev": 0.000}
{"conformer": "2", "shape": "C1-C2-C5-O6 -115°; C2-C5-O6-H23 178°; C5-C7-C8-O9 -4°; C7-C8-C10-C11 97°; C8-C10-C11-C12 -62°", "delta_e_ev": 0.069}
{"conformer": "3", "shape": "C1-C2-C5-O6 120°; C2-C5-O6-H23 -1°; C5-C7-C8-O9 -1°; C7-C8-C10-C11 -173°; C8-C10-C11-C12 73°", "delta_e_ev": 0.087}
{"conformer": "4", "shape": "C1-C2-C5-O6 1°; C2-C5-O6-H23 -1°; C5-C7-C8-O9 -1°; C7-C8-C10-C11 -177°; C8-C10-C11-C12 -178°", "delta_e_ev": 0.099}
{"conformer": "5", "shape": "C1-C2-C5-O6 -3°; C2-C5-O6-H23 -179°; C5-C7-C8-O9 6°; C7-C8-C10-C11 71°; C8-C10-C11-C12 61°", "delta_e_ev": 0.124}

COC(=O)[C@@H](Cl)O[C@@H]1CCCCC[C@H]1OC(F)(F)F:

{"conformer": "1", "shape": "C1-O2-C3-O4 -1°; O2-C3-C5-Cl6 -76°; C3-C5-O7-C8 167°; C5-O7-C8-C9 -85°; C13-C14-O15-C16 -105°", "delta_e_ev": 0.000}
{"conformer": "2", "shape": "C1-O2-C3-O4 3°; O2-C3-C5-Cl6 81°; C3-C5-O7-C8 168°; C5-O7-C8-C9 -93°; C13-C14-O15-C16 -125°", "delta_e_ev": 0.002}
{"conformer": "3", "shape": "C1-O2-C3-O4 3°; O2-C3-C5-Cl6 85°; C3-C5-O7-C8 170°; C5-O7-C8-C9 -117°; C13-C14-O15-C16 -126°", "delta_e_ev": 0.003}
{"conformer": "4", "shape": "C1-O2-C3-O4 3°; O2-C3-C5-Cl6 72°; C3-C5-O7-C8 74°; C5-O7-C8-C9 -141°; C13-C14-O15-C16 -124°", "delta_e_ev": 0.079}
{"conformer": "5", "shape": "C1-O2-C3-O4 3°; O2-C3-C5-Cl6 67°; C3-C5-O7-C8 114°; C5-O7-C8-C9 -77°; C13-C14-O15-C16 -100°", "delta_e_ev": 0.080}

COC(=O)[C@@H](Cl)O[C@H]1CCCCC[C@@H]1OC(F)(F)F:

{"conformer": "1", "shape": "C1-O2-C3-O4 2°; O2-C3-C5-Cl6 83°; C3-C5-O7-C8 168°; C5-O7-C8-C9 127°; C13-C14-O15-C16 103°", "delta_e_ev": 0.000}
{"conformer": "2", "shape": "C1-O2-C3-O4 4°; O2-C3-C5-Cl6 83°; C3-C5-O7-C8 168°; C5-O7-C8-C9 141°; C13-C14-O15-C16 124°", "delta_e_ev": 0.068}
{"conformer": "3", "shape": "C1-O2-C3-O4 2°; O2-C3-C5-Cl6 68°; C3-C5-O7-C8 103°; C5-O7-C8-C9 156°; C13-C14-O15-C16 65°", "delta_e_ev": 0.095}
{"conformer": "4", "shape": "C1-O2-C3-O4 2°; O2-C3-C5-Cl6 81°; C3-C5-O7-C8 75°; C5-O7-C8-C9 106°; C13-C14-O15-C16 129°", "delta_e_ev": 0.144}
{"conformer": "5", "shape": "C1-O2-C3-O4 -2°; O2-C3-C5-Cl6 160°; C3-C5-O7-C8 161°; C5-O7-C8-C9 143°; C13-C14-O15-C16 113°", "delta_e_ev": 0.149}

COC(=O)[C@@H](Cl)O[C@H]1CCCCC[C@H]1OC(F)(F)F:

{"conformer": "1", "shape": "C1-O2-C3-O4 4°; O2-C3-C5-Cl6 79°; C3-C5-O7-C8 169°; C5-O7-C8-C9 153°; C13-C14-O15-C16 -131°", "delta_e_ev": 0.000}
{"conformer": "2", "shape": "C1-O2-C3-O4 3°; O2-C3-C5-Cl6 83°; C3-C5-O7-C8 169°; C5-O7-C8-C9 132°; C13-C14-O15-C16 -107°", "delta_e_ev": 0.015}
{"conformer": "3", "shape": "C1-O2-C3-O4 0°; O2-C3-C5-Cl6 82°; C3-C5-O7-C8 114°; C5-O7-C8-C9 151°; C13-C14-O15-C16 -112°", "delta_e_ev": 0.060}
{"conformer": "4", "shape": "C1-O2-C3-O4 3°; O2-C3-C5-Cl6 81°; C3-C5-O7-C8 169°; C5-O7-C8-C9 131°; C13-C14-O15-C16 -66°", "delta_e_ev": 0.068}
{"conformer": "5", "shape": "C1-O2-C3-O4 1°; O2-C3-C5-Cl6 -54°; C3-C5-O7-C8 -62°; C5-O7-C8-C9 105°; C13-C14-O15-C16 -104°", "delta_e_ev": 0.094}

O=C(COc1ccccc1)OP(=O)(O)O:

{"conformer": "1", "shape": "O1-C2-C3-O4 157°; C2-C3-O4-C5 -62°; C3-O4-C5-C6 171°; O1-C2-O11-P12 -20°; C2-O11-P12-O13 173°; hydrogen bond O14-H···O1 1.93 Å", "delta_e_ev": 0.000}
{"conformer": "2", "shape": "O1-C2-C3-O4 9°; C2-C3-O4-C5 73°; C3-O4-C5-C6 -179°; O1-C2-O11-P12 7°; C2-O11-P12-O13 -167°; hydrogen bond O14-H···O1 1.91 Å", "delta_e_ev": 0.019}
{"conformer": "3", "shape": "O1-C2-C3-O4 8°; C2-C3-O4-C5 74°; C3-O4-C5-C6 0°; O1-C2-O11-P12 12°; C2-O11-P12-O13 79°; hydrogen bond O15-H···O1 2.04 Å", "delta_e_ev": 0.020}
{"conformer": "4", "shape": "O1-C2-C3-O4 -166°; C2-C3-O4-C5 71°; C3-O4-C5-C6 -4°; O1-C2-O11-P12 16°; C2-O11-P12-O13 74°; hydrogen bond O15-H···O1 2.05 Å", "delta_e_ev": 0.023}
{"conformer": "5", "shape": "O1-C2-C3-O4 0°; C2-C3-O4-C5 178°; C3-O4-C5-C6 1°; O1-C2-O11-P12 7°; C2-O11-P12-O13 -168°; hydrogen bond O14-H···O1 1.92 Å", "delta_e_ev": 0.052}